## Proton affinities, computed (gas phase, 298.15 K, ±0.02 eV)

### COC(C)=NCc1ccc(C(F)(F)F)cc1

| ion formed | atom | proton affinity (eV) |
| --- | --- | --- |
| COC(C)=[NH+]Cc1ccc(C(F)(F)F)cc1 | N | 9.879 |

### COC(C)=NCc1ccc(C)cc1

| ion formed | atom | proton affinity (eV) |
| --- | --- | --- |
| COC(C)=[NH+]Cc1ccc(C)cc1 | N | 10.162 |

### COC(C)=NCc1ccc(OC)cc1

| ion formed | atom | proton affinity (eV) |
| --- | --- | --- |
| COC(C)=[NH+]Cc1ccc(OC)cc1 | N | 10.192 |
| COC(C)=NCc1ccc([OH+]C)cc1 | O | 8.362 |
| COc1ccc(CN=C(C)[OH+]C)cc1 | O | 8.286 |

### COC(C)=NCc1ccccc1

| ion formed | atom | proton affinity (eV) |
| --- | --- | --- |
| COC(C)=[NH+]Cc1ccccc1 | N | 10.107 |
| C[OH+]C(C)=NCc1ccccc1 | O | 8.214 |